## Conformers, calculated (isolated molecules, atoms numbered as in the SMILES, hydrogens last, ±0.1 kcal/mol)

### CN(C)/C=C(/C1CC1)P(C)C

conformer: shape | ΔE (kcal/mol)
- 1: C1-N2-C4-C5 -156°; C4-C5-C6-C7 -102°; C4-C5-P9-C10 -110° | 0.00
- 2: C1-N2-C4-C5 57°; C4-C5-C6-C7 33°; C4-C5-P9-C10 152° | 0.05
- 3: C1-N2-C4-C5 -41°; C4-C5-C6-C7 27°; C4-C5-P9-C10 -71° | 1.31
- 4: C1-N2-C4-C5 -119°; C4-C5-C6-C7 26°; C4-C5-P9-C10 -57° | 3.30

### CN(C)/C=C(\C1CC1)[S@](C)=O

- 1: C1-N2-C4-C5 -159°; C4-C5-C6-C7 67°; C4-C5-S9-C10 111° | 0.00
- 2: C1-N2-C4-C5 -32°; C4-C5-C6-C7 -58°; C4-C5-S9-C10 -133° | 0.62
- 3: C1-N2-C4-C5 178°; C4-C5-C6-C7 -34°; C4-C5-S9-C10 112° | 2.48
- 4: C1-N2-C4-C5 -176°; C4-C5-C6-C7 33°; C4-C5-S9-C10 -131° | 2.86